Calculated conformers (isolated molecules, atoms numbered as in the SMILES, hydrogens last, from a machine-learned potential, ±0.1 kcal/mol):

C=C[C@@H](C#N)C[SiH3]:

conformer: shape, energy above the lowest (kcal/mol)
- 1: C1-C2-C3-C4 -4°; C2-C3-C6-Si7 175°, 0.00
- 2: C1-C2-C3-C4 -3°; C2-C3-C6-Si7 -56°, 0.14
- 3: C1-C2-C3-C4 -5°; C2-C3-C6-Si7 62°, 0.19
- 4: C1-C2-C3-C4 121°; C2-C3-C6-Si7 59°, 0.28
- 5: C1-C2-C3-C4 122°; C2-C3-C6-Si7 176°, 0.58

CS(=O)(=O)CC(=O)Oc1nnc(S(N)(=O)=O)c(S(N)(=O)=O)n1:

- 1: C1-S2-C5-C6 -70°; S2-C5-C6-O7 64°; C5-C6-O8-C9 -176°; C6-O8-C9-N10 84°; N11-C12-S13-N14 104°; hydrogen bond N14-H···O21 2.11 Å; hydrogen bond N19-H···O16 2.01 Å, 0.00
- 2: C1-S2-C5-C6 59°; S2-C5-C6-O7 -90°; C5-C6-O8-C9 -165°; C6-O8-C9-N10 58°; N11-C12-S13-N14 105°; hydrogen bond N14-H···O21 2.11 Å; hydrogen bond N19-H···O15 1.99 Å, 0.04
- 3: C1-S2-C5-C6 64°; S2-C5-C6-O7 93°; C5-C6-O8-C9 174°; C6-O8-C9-N10 -95°; N11-C12-S13-N14 105°; hydrogen bond N14-H···O21 2.03 Å; hydrogen bond N19-H···O16 2.07 Å, 0.38
- 4: C1-S2-C5-C6 -73°; S2-C5-C6-O7 71°; C5-C6-O8-C9 149°; C6-O8-C9-N10 132°; N11-C12-S13-N14 107°; hydrogen bond N14-H···O20 2.17 Å, 0.84
- 5: C1-S2-C5-C6 -55°; S2-C5-C6-O7 99°; C5-C6-O8-C9 143°; C6-O8-C9-N10 144°; N11-C12-S13-N14 34°; hydrogen bond N19-H···O15 2.19 Å, 1.08

C=CC(=O)C(=O)C(F)F:

- 1: C1-C2-C3-O4 -4°; C2-C3-C5-O6 17°; C3-C5-C7-F8 68°, 0.00
- 2: C1-C2-C3-O4 -175°; C2-C3-C5-O6 39°; C3-C5-C7-F8 178°, 0.33
- 3: C1-C2-C3-O4 2°; C2-C3-C5-O6 0°; C3-C5-C7-F8 60°, 1.18
- 4: C1-C2-C3-O4 -175°; C2-C3-C5-O6 41°; C3-C5-C7-F8 -76°, 2.10